## Tautomers (computed, isolated molecules, 298.15 K, machine-learned potential, ±0.018 eV)

tautomer A: tautomer B; ΔH (A to B) (eV); ΔG (A to B) (eV); B at equilibrium (%)
- C#Cc1cc[nH]c(=N)c1: C#Cc1ccnc(N)c1; -0.593; -0.591; >99
- C#Cc1cc[nH]c(=S)c1: C#Cc1ccnc(S)c1; -0.071; -0.087; 97
- C=Cc1cc(C(=C)O)ccn1: C=Cc1cc(C(C)=O)ccn1; -0.479; -0.495; >99